**Computed enthalpies of isomers (isolated molecules, 298.15 K)**

C12H14O (±1 kJ/mol)

{"isomer": "C=C/C=C/[C@@H](O)c1ccc(C)cc1", "relative_enthalpy_kj_per_mol": 0.0}
{"isomer": "C=C/C=C\\[C@@H](O)c1ccc(C)cc1", "relative_enthalpy_kj_per_mol": 6.7}

C9H11NO2S (±2 kJ/mol)

{"isomer": "CSCCc1cccc([N+](=O)[O-])c1", "relative_enthalpy_kj_per_mol": 299.6}
{"isomer": "CS(=O)(=O)[C@@H]1N[C@H]1c1ccccc1", "relative_enthalpy_kj_per_mol": 172.1}
{"isomer": "CCSCc1ccc([N+](=O)[O-])cc1", "relative_enthalpy_kj_per_mol": 296.1}
{"isomer": "COC(=O)CNc1cccc(S)c1", "relative_enthalpy_kj_per_mol": 42.5}
{"isomer": "CN(/C=C/c1cccs1)CC(=O)O", "relative_enthalpy_kj_per_mol": 89.1}
{"isomer": "COc1ccc(/C(CS)=N/O)cc1", "relative_enthalpy_kj_per_mol": 231.6}
{"isomer": "CC(=O)Cc1ccc(NC(C)=O)s1", "relative_enthalpy_kj_per_mol": 24.2}
{"isomer": "CSCNC(=O)c1cccc(O)c1", "relative_enthalpy_kj_per_mol": 8.4}
{"isomer": "CSCNc1cccc(C(=O)O)c1", "relative_enthalpy_kj_per_mol": 0.0}
{"isomer": "CS(=O)(=O)C/C=C/c1ccncc1", "relative_enthalpy_kj_per_mol": 129.8}
{"isomer": "O=C(CCO)Nc1cccc(S)c1", "relative_enthalpy_kj_per_mol": 9.6}
{"isomer": "CS(=O)(=O)c1ccc(C2CC2)cn1", "relative_enthalpy_kj_per_mol": 174.5}

C10H17NSi (±2 kJ/mol)

{"isomer": "CN(C)[SiH2]CCc1ccccc1", "relative_enthalpy_kj_per_mol": 114.2}
{"isomer": "Cc1ccc(C[C@@H]([SiH3])CN)cc1", "relative_enthalpy_kj_per_mol": 163.4}
{"isomer": "C=CCc1ccc([Si](C)(C)C)[nH]1", "relative_enthalpy_kj_per_mol": 95.3}
{"isomer": "C[Si](C)(C)c1cccc(CN)c1", "relative_enthalpy_kj_per_mol": 39.9}
{"isomer": "C[Si](C)(C)CCc1ccncc1", "relative_enthalpy_kj_per_mol": 42.8}
{"isomer": "CCc1ccc([Si](C)(C)C)cn1", "relative_enthalpy_kj_per_mol": 28.5}
{"isomer": "Cc1ccnc(C)c1[Si](C)(C)C", "relative_enthalpy_kj_per_mol": 40.8}
{"isomer": "CC(C)C[SiH2]c1ccc(N)cc1", "relative_enthalpy_kj_per_mol": 106.5}
{"isomer": "CN(c1ccccc1)[Si](C)(C)C", "relative_enthalpy_kj_per_mol": 0.0}
{"isomer": "C[C@@H](c1ccccn1)[Si](C)(C)C", "relative_enthalpy_kj_per_mol": 31.2}
{"isomer": "C[Si](C)(C)c1ccc(C2CC2)[nH]1", "relative_enthalpy_kj_per_mol": 121.6}
{"isomer": "C[Si](C)(C)c1ccc(CN)cc1", "relative_enthalpy_kj_per_mol": 39.8}